Bonds broken and formed (calculated, gas phase, 298.15 K, bond dissociation enthalpies in kJ/mol, machine-learned potential, ±1.9 kJ/mol)

CC(=[N+]=[N-])[Si](C)(C)C + [H][H] → C[Si](C)(C)C=[N+]=[N-] + C
Broken: C-C in CC(=[N+]=[N-])[Si](C)(C)C 341.9, H-H in [H][H] 435.4
Formed: C-H in C[Si](C)(C)C=[N+]=[N-] 397.1, C-H in C 438.0
ΔH = 777.3 - 835.1 = -57.8 kJ/mol

CC#CP(C)C + C → CC + CC#CPC
Broken: C-P in CC#CP(C)C 292.6, C-H in C 438.0
Formed: C-C in CC 376.5, P-H in CC#CPC 317.5
ΔH = 730.6 - 694.0 = 36.6 kJ/mol